Bond dissociation enthalpies, computed (gas phase, 298.15 K, from a machine-learned potential, ±2 kJ/mol)

O=C(Cc1ccncc1)N=CS:

bond: radicals formed | bond dissociation enthalpy (kJ/mol)
C-C: O=[C]N=CS + [CH2]c1ccncc1 | 261
C-C: [CH2]C(=O)N=CS + [c]1ccncc1 | 404
C-N: O=[C]Cc1ccncc1 + [N]=CS | 329
C-S: [CH]=NC(=O)Cc1ccncc1 + sulfanyl radical, [SH] | 335
C-H: O=C([CH]c1ccncc1)N=CS + hydrogen atom, [H] | 358
C-H: O=C(Cc1[c]cncc1)N=CS + hydrogen atom, [H] | 475
C-H: O=C(Cc1c[c]ncc1)N=CS + hydrogen atom, [H] | 449
C-H: O=C(Cc1ccncc1)N=[C]S + hydrogen atom, [H] | 404
S-H: O=C(Cc1ccncc1)N=C[S] + hydrogen atom, [H] | 334

COc1cc(C2CC2)no1:

C-O: methyl radical, [CH3] + [O]c1cc(C2CC2)no1 | 228
C-O: methoxy radical, C[O] + [c]1cc(C2CC2)no1 | 454
C-C: COc1c[c]no1 + [CH]1CC1 | 493
C-H: [CH2]Oc1cc(C2CC2)no1 + hydrogen atom, [H] | 415
C-H: COc1[c]c(C2CC2)no1 + hydrogen atom, [H] | 506
C-H: COc1cc([C]2CC2)no1 + hydrogen atom, [H] | 427
C-H: COc1cc(C2[CH]C2)no1 + hydrogen atom, [H] | 456

CN(C)c1ccnc(C#N)c1:

C-N: methyl radical, [CH3] + C[N]c1ccnc(C#N)c1 | 320
C-N: C[N]C + N#Cc1c[c]ccn1 | 415
C-C: CN(C)c1c[c]ncc1 + [C]#N | 532
C-H: [CH2]N(C)c1ccnc(C#N)c1 + hydrogen atom, [H] | 382
C-H: CN(C)c1[c]cnc(C#N)c1 + hydrogen atom, [H] | 471
C-H: CN(C)c1c[c]nc(C#N)c1 + hydrogen atom, [H] | 452
C-H: CN(C)c1[c]c(C#N)ncc1 + hydrogen atom, [H] | 474